## Acidities, computed (gas phase, 298.15 K, from a machine-learned potential, ±0.4 kcal/mol)

### NCC(N)C(=O)O

ion formed,atom,deprotonation enthalpy (kcal/mol)
NCC(N)C(=O)[O-],O,340.7
NC[C-](N)C(=O)O,C,367.8
[NH-]CC(N)C(=O)O,N,378.1

### C#CC=CC(=O)O

ion formed,atom,deprotonation enthalpy (kcal/mol)
C#CC=CC(=O)[O-],O,338.7
[C-]#CC=CC(=O)O,C,353.4

### N#CC(CCO)C(=O)NCCc1ccccc1

ion formed,atom,deprotonation enthalpy (kcal/mol)
N#C[C-](CCO)C(=O)NCCc1ccccc1,C,337.9
N#CC(CCO)C(=O)[N-]CCc1ccccc1,N,338.2